Bond dissociation enthalpy by substituent (calculated, isolated molecules, 298.15 K, from a machine-learned potential, ±0.02 eV)

| substituent | molecule | product | bond dissociation enthalpy (eV) |
| --- | --- | --- | --- |
| bromo | FC(F)(F)COCOCBr | [CH2]C(F)(F)F + [O]COCBr | 3.637 |
| chloro | FC(F)(F)COCOCCl | [CH2]C(F)(F)F + [O]COCCl | 3.639 |
| methoxycarbonyl | COC(=O)COCOCC(F)(F)F | COC(=O)COC[O] + [CH2]C(F)(F)F | 3.669 |
| H | COCOCC(F)(F)F | COC[O] + [CH2]C(F)(F)F | 3.676 |
| 4-cyanophenyl | N#Cc1ccc(COCOCC(F)(F)F)cc1 | N#Cc1ccc(COC[O])cc1 + [CH2]C(F)(F)F | 3.677 |
| dimethylphosphino | CP(C)COCOCC(F)(F)F | CP(C)COC[O] + [CH2]C(F)(F)F | 3.692 |
| chloromethyl | FC(F)(F)COCOCCCl | [CH2]C(F)(F)F + [O]COCCCl | 3.699 |